## Conformers, calculated (gas phase, atoms numbered as in the SMILES, hydrogens last, ±0.004 eV)

### CP(C)c1cccnc1CN[C@H]1CCC[C@H]2CC[C@@H]2S1

conformer: shape | relative energy (eV)
1: C1-P2-C4-C5 -109°; N8-C9-C10-N11 69°; C9-C10-N11-C12 -173°; C10-N11-C12-C13 158° | 0.000
2: C1-P2-C4-C5 -109°; N8-C9-C10-N11 -32°; C9-C10-N11-C12 -67°; C10-N11-C12-C13 160° | 0.040
3: C1-P2-C4-C5 -1°; N8-C9-C10-N11 -28°; C9-C10-N11-C12 -66°; C10-N11-C12-C13 161° | 0.051
4: C1-P2-C4-C5 -47°; N8-C9-C10-N11 19°; C9-C10-N11-C12 -156°; C10-N11-C12-C13 -65°; hydrogen bond N11-H···N8 2.14 Å | 0.079
5: C1-P2-C4-C5 -109°; N8-C9-C10-N11 -32°; C9-C10-N11-C12 -67°; C10-N11-C12-C13 157° | 0.088

### CP(C)c1cccnc1CN[C@H]1CCC[C@@H]2CC[C@H]2S1

1: C1-P2-C4-C5 -26°; N8-C9-C10-N11 -115°; C9-C10-N11-C12 -165°; C10-N11-C12-C13 165° | 0.000
2: C1-P2-C4-C5 -8°; N8-C9-C10-N11 -86°; C9-C10-N11-C12 164°; C10-N11-C12-C13 69° | 0.025
3: C1-P2-C4-C5 8°; N8-C9-C10-N11 29°; C9-C10-N11-C12 -163°; C10-N11-C12-C13 -61° | 0.099
4: C1-P2-C4-C5 -9°; N8-C9-C10-N11 -25°; C9-C10-N11-C12 -98°; C10-N11-C12-C13 -71°; hydrogen bond N11-H···N8 2.19 Å | 0.106
5: C1-P2-C4-C5 -47°; N8-C9-C10-N11 22°; C9-C10-N11-C12 -161°; C10-N11-C12-C13 -59° | 0.150

### CP(C)c1cccnc1CN[C@H]1CCC[C@@H]2CC[C@@H]2S1

1: C1-P2-C4-C5 -108°; N8-C9-C10-N11 -32°; C9-C10-N11-C12 161°; C10-N11-C12-C13 174° | 0.000
2: C1-P2-C4-C5 101°; N8-C9-C10-N11 -31°; C9-C10-N11-C12 -67°; C10-N11-C12-C13 161° | 0.137
3: C1-P2-C4-C5 -31°; N8-C9-C10-N11 106°; C9-C10-N11-C12 -164°; C10-N11-C12-C13 174° | 0.219
4: C1-P2-C4-C5 -54°; N8-C9-C10-N11 114°; C9-C10-N11-C12 -55°; C10-N11-C12-C13 159° | 0.225
5: C1-P2-C4-C5 -16°; N8-C9-C10-N11 -101°; C9-C10-N11-C12 -179°; C10-N11-C12-C13 78° | 0.245